Geometry, computed (isolated molecules, Å, at the energy minimum):

22
C8H10N2O2
H 1.3145 2.0756 1.9107
H 2.6438 1.1880 2.7154
C -0.6311 -1.5688 -1.9398
O -0.8643 0.8166 0.8692
H -1.7850 2.0162 -1.1295
H -0.0518 -1.6999 0.1178
C -0.3057 0.1005 1.9403
C -0.4958 -1.0757 -0.6418
H -2.0196 1.1281 -3.4334
C 1.9652 1.2083 1.8649
O 2.8819 -1.1981 1.7409
H -0.6744 -0.9227 2.0017
H -1.2727 -1.1828 -3.9497
H -0.2975 -2.5747 -2.1520
C -1.5926 0.5081 -2.6582
N 1.6617 -1.1887 1.7868
H 2.5596 1.2388 0.9543
C -1.1759 -0.7894 -2.9486
H -0.6034 0.6605 2.8235
C -0.9202 0.2195 -0.3678
C -1.4645 1.0140 -1.3750
N 1.1278 0.0265 1.8702
SMILES: CN(COc1ccccc1)N=O

20
C6H10ClNO2
H -0.0768 -1.1570 3.1156
O -0.0445 -2.0799 0.1476
H 1.1976 -0.7397 1.9384
C 0.1348 -0.6798 2.1651
C 1.2226 0.8180 -2.6795
C -0.4345 0.7361 1.9073
C -0.8170 0.3091 0.4734
H -1.8062 0.5662 0.1032
H -1.3178 0.9419 2.5039
Cl -2.3025 -1.7304 1.4736
H 1.9856 0.0592 -2.8438
H 0.8538 1.4181 -0.2201
H 1.6946 1.7172 -2.2902
O -0.6186 -0.6015 -2.1198
N 0.1993 0.7019 -0.4770
C -0.6549 -1.1660 0.9472
H 0.7533 1.0335 -3.6351
C 0.1827 0.2494 -1.7526
H -0.4104 -1.9673 -0.7443
H 0.2589 1.5709 1.9869
SMILES: CC(=O)N[C@@H]1CC[C@@]1(O)Cl

40
C15H19N3O3
C -1.5158 2.6520 -0.4065
C 2.0243 -2.1204 1.5237
H -3.6298 0.6557 -0.9559
H -1.1410 -3.0493 -0.2423
C -0.5298 0.4144 -3.2306
N -0.0845 1.2556 1.0699
H 2.9532 0.3749 3.4654
H 0.2291 -0.1337 3.3175
H 2.2174 -1.0522 4.2115
H -2.6022 2.3739 -2.2786
C 1.0488 -0.2285 2.6046
H -1.0186 0.7017 -4.1714
C 1.9656 -3.2115 0.6765
C -2.4970 -0.4984 -2.3842
H -2.0870 0.0373 -0.3806
H 3.7833 -0.9138 1.6238
H -2.9288 -1.4600 -2.1143
H 0.5963 2.9333 0.1430
H -3.0284 -0.1183 -3.2680
C 1.0792 1.0498 1.7575
H 3.7674 -2.2059 2.8204
C -0.5813 1.6007 -2.2905
O 2.0372 1.7942 1.7235
H 0.5062 0.1565 -3.4381
C 0.8406 -1.4133 1.6959
N -0.2991 -1.7114 1.0819
H 2.8285 -3.8349 0.4768
C -0.2326 -2.7824 0.2800
N 0.8277 -3.5524 0.0558
H -2.1911 2.5551 0.4413
H -1.4550 3.7060 -0.6750
C -0.1086 2.1325 -0.0675
C 3.1424 -1.4830 2.2992
C -2.5883 0.4898 -1.2378
O -1.1426 -0.7451 -2.7105
C -1.9349 1.8194 -1.6166
H -0.6831 0.4416 1.0101
C 2.3977 -0.5373 3.2687
H -0.2994 2.4968 -2.8593
O 0.3337 1.4106 -1.2194
SMILES: O=C(N[C@@H]1C[C@@H]2CCOC[C@@H]2O1)[C@@H]1CCc2cncnc21

40
C15H19N3O3
C 2.2660 1.4900 -1.5279
C 3.3711 0.5963 -3.5155
H -2.9195 -1.5857 -1.9097
H 4.3698 0.8093 -3.1132
H 3.8654 -0.6949 -1.2534
C 1.2311 2.2402 -0.7064
C -2.7438 -1.9253 1.8115
C -2.6188 -0.2438 3.4986
H -3.3199 -2.3002 3.8734
O 2.9830 -0.7176 -3.1400
H -2.7836 1.2852 1.9216
H 1.5425 1.6782 1.4146
O 1.6750 0.0635 0.1824
C 1.8576 0.0657 -1.2207
H -3.2109 -3.9984 1.4055
N -0.3375 1.1439 0.8372
H 0.2914 2.3138 -1.2581
C -0.7322 0.7453 2.0801
H 3.2505 1.6373 -1.0696
H 0.9101 -0.1619 -1.7316
H 2.7713 2.6535 -3.2963
N -3.1054 -2.8851 -0.3298
C -2.5419 -0.7111 1.1651
H 2.6303 -1.9372 -1.5660
O -0.0010 0.7125 3.0486
C 2.3943 1.6656 -3.0265
H -1.5879 -2.1681 3.5897
C -2.5623 -1.7748 3.2950
H 3.4342 0.5833 -4.6009
N -2.5844 -0.5579 -0.1544
C -2.8710 -1.6768 -0.8332
H -1.9591 0.0938 4.2924
C -3.0311 -3.0093 1.0029
C -2.2207 0.3800 2.1529
H 1.5296 3.2430 -0.4102
C 2.9002 -0.8975 -1.7320
C 1.0502 1.3160 0.5174
H -0.9778 0.9471 0.0792
H 1.4244 1.5293 -3.5101
H -3.6392 0.0526 3.7379
SMILES: O=C(N[C@@H]1C[C@@H]2CCOC[C@H]2O1)[C@@H]1CCc2cncnc21

40
C15H19N3O3
C -3.9881 2.7566 -0.9038
C 2.7646 -0.5755 0.1092
H -2.8658 3.1443 -2.7007
H -4.1314 0.2057 -0.1633
H 3.2268 1.2895 1.1307
H 4.5589 0.1261 1.0652
O -1.5057 -0.4864 -0.4510
H -0.8231 0.7932 -3.3641
C 1.4375 0.0583 -0.3299
H 1.0382 -1.6803 -1.2543
N 0.7403 -0.7156 -1.2057
N 2.0825 -4.0835 2.3055
H 3.8580 -0.3479 3.2890
H -2.9729 0.6990 -2.2106
C -2.6827 2.7488 -1.6998
H 1.6167 -4.9752 0.5147
C 1.9282 -4.0527 0.9853
C -2.0709 0.8106 -0.3063
C 3.4834 0.2364 1.1965
H 3.3699 -0.7161 -0.7870
C 3.0637 -0.3888 2.5460
N 2.1178 -3.0052 0.1721
H -1.9445 3.3870 -1.2101
C -0.8461 0.9083 -2.2823
C 2.4540 -2.9397 2.8982
C 2.5083 -1.8956 0.7887
H -0.9129 -1.2731 -2.2342
H -4.3504 3.7692 -0.7435
O -3.8498 2.1932 0.3929
C 2.6846 -1.7914 2.1637
C -2.2020 1.3129 -1.7276
H 2.5630 -2.9687 3.9753
H -3.3666 0.5174 1.4134
C -3.4162 0.8388 0.3760
H 2.1959 0.1294 2.9578
O 1.0759 1.1504 0.0657
H -4.7525 2.1999 -1.4618
H -0.0775 1.6150 -1.9778
C -0.6275 -0.4481 -1.5818
H -1.3812 1.4534 0.2494
SMILES: O=C(N[C@@H]1C[C@@H]2CCOC[C@H]2O1)[C@H]1CCc2cncnc21